Tautomeric equilibria, calculated (isolated molecules, 298.15 K, ±1.7 kJ/mol):

tautomer A: tautomer B | ΔH (A to B) (kJ/mol) | ΔG (A to B) (kJ/mol) | B at equilibrium (%)
CSC1CCC(=CO)C1: CSC1CCC(C=O)C1 | -36 | -30 | >99
NC(O)=C1CCC(O)C1: NC(=O)C1CCC(O)C1 | -105 | -102 | >99
N=C(O)C1CCC(O)C1: NC(=O)C1CCC(O)C1 | -55 | -57 | >99
[O-][N+](O)=C1CCC(F)C1: O=[N+]([O-])C1CCC(F)C1 | -43 | -43 | >99
[O-][N+](O)=C1CCC(O)C1: O=[N+]([O-])C1CCC(O)C1 | -45 | -42 | >99